## Enthalpies of isomers, calculated (isolated molecules, 298.15 K)

### C9H13F3O3 (±0.011 eV)

| isomer | ΔH relative to the lowest isomer listed (eV) |
| --- | --- |
| CC(C)(C)C(=O)/C=C/[C@H](O)OC(F)(F)F | 0.000 |
| CC(C)(C)C(=O)/C=C\[C@H](O)OC(F)(F)F | 0.016 |

### C5H10OSi (±0.007 eV)

| isomer | ΔH relative to the lowest isomer listed (eV) |
| --- | --- |
| [SiH3][C@H]1C[C@@H]1[C@H]1CO1 | 0.000 |
| [SiH3][C@H]1C[C@@H]1[C@@H]1CO1 | 0.003 |
| [SiH3][C@H]1C[C@H]1[C@H]1CO1 | 0.054 |
| [SiH3][C@H]1C[C@H]1[C@@H]1CO1 | 0.076 |

### C6H12N2O4S (±0.01 eV)

| isomer | ΔH relative to the lowest isomer listed (eV) |
| --- | --- |
| CC(=O)OCNC(=O)[C@H](N)[S@@](C)=O | 0.000 |
| CC(=O)OCNC(=O)[C@H](N)[S@](C)=O | 0.007 |

### C9H14O3S (±0.01 eV)

| isomer | ΔH relative to the lowest isomer listed (eV) |
| --- | --- |
| C=C(CO/C=C/S(C)(=O)=O)C1CC1 | 0.000 |
| C=C(CO/C=C\S(C)(=O)=O)C1CC1 | 0.094 |

### C10H19BN3O7P (±0.014 eV)

| isomer | ΔH relative to the lowest isomer listed (eV) |
| --- | --- |
| COC(=O)C[P@](C[C@@H](C)CNO)c1nc(NO)oc1B(O)O | 0.000 |
| COC(=O)C[P@](C[C@H](C)CNO)c1nc(NO)oc1B(O)O | 0.016 |

### C12H14O2S (±0.03 eV)

| isomer | ΔH relative to the lowest isomer listed (eV) |
| --- | --- |
| CSc1cccc(C(=O)OCC2CC2)c1 | 0.000 |
| O=C1OC[C@H](C2CCC2)[C@H]1c1cccs1 | 0.095 |
| C=CCCC(=O)SCOc1ccccc1 | 0.352 |
| O=C(Cc1cccs1)C(=O)CC1CCC1 | 0.638 |
| C=C[C@H](OC/C=C/C(C)=O)c1cccs1 | 1.295 |
| C=C[C@H](O/C=C\SC)Oc1ccccc1 | 1.340 |

### C10H13P (±0.02 eV)

| isomer | ΔH relative to the lowest isomer listed (eV) |
| --- | --- |
| C=Cc1cccc(P(C)C)c1 | 0.000 |
| C=C(C)C[P@H]c1ccccc1 | 0.261 |
| CP(C)[C@H]1C=CC2=CC=C[C@H]21 | 1.011 |

### C11H17N3 (±0.03 eV)

| isomer | ΔH relative to the lowest isomer listed (eV) |
| --- | --- |
| CN(c1ccccn1)C1CCNCC1 | 0.000 |
| C[C@H](N[C@]12CCC[C@H]1C2)c1cnc[nH]1 | 0.470 |